# Conformers (computed, isolated molecules, atoms numbered as in the SMILES, hydrogens last, ±0.1 kcal/mol)

## O=CN(CCF)CCC(=O)O

{"conformer": "1", "shape": "O1-C2-N3-C4 -3°; C2-N3-C4-C5 76°; N3-C4-C5-F6 64°; C2-N3-C7-C8 -111°; N3-C7-C8-C9 -83°", "relative_energy_kcal_per_mol": 0.00}
{"conformer": "2", "shape": "O1-C2-N3-C4 176°; C2-N3-C4-C5 -95°; N3-C4-C5-F6 -65°; C2-N3-C7-C8 -72°; N3-C7-C8-C9 -68°", "relative_energy_kcal_per_mol": 0.11}
{"conformer": "3", "shape": "O1-C2-N3-C4 -4°; C2-N3-C4-C5 -81°; N3-C4-C5-F6 -63°; C2-N3-C7-C8 -82°; N3-C7-C8-C9 -68°", "relative_energy_kcal_per_mol": 0.94}
{"conformer": "4", "shape": "O1-C2-N3-C4 1°; C2-N3-C4-C5 83°; N3-C4-C5-F6 65°; C2-N3-C7-C8 107°; N3-C7-C8-C9 -179°", "relative_energy_kcal_per_mol": 1.23}
{"conformer": "5", "shape": "O1-C2-N3-C4 -4°; C2-N3-C4-C5 78°; N3-C4-C5-F6 67°; C2-N3-C7-C8 -116°; N3-C7-C8-C9 64°", "relative_energy_kcal_per_mol": 1.69}

## CN(c1nnsn1)[C@]1(C)C[C@H](C(C)(C)CC(N)=O)[C@H]1N

{"conformer": "1", "shape": "C1-N2-C3-N4 -169°; C1-N2-C8-C9 75°; C10-C11-C12-C13 67°; C11-C12-C15-C16 -62°; C12-C15-C16-N17 103°; hydrogen bond N17-H···N20 2.10 Å; hydrogen bond N20-H···N4 2.30 Å", "relative_energy_kcal_per_mol": 0.00}
{"conformer": "2", "shape": "C1-N2-C3-N4 167°; C1-N2-C8-C9 -77°; C10-C11-C12-C13 -69°; C11-C12-C15-C16 54°; C12-C15-C16-N17 -129°; hydrogen bond N20-H···O18 2.23 Å", "relative_energy_kcal_per_mol": 4.54}
{"conformer": "3", "shape": "C1-N2-C3-N4 -21°; C1-N2-C8-C9 -78°; C10-C11-C12-C13 76°; C11-C12-C15-C16 -55°; C12-C15-C16-N17 179°", "relative_energy_kcal_per_mol": 4.77}
{"conformer": "4", "shape": "C1-N2-C3-N4 -169°; C1-N2-C8-C9 76°; C10-C11-C12-C13 56°; C11-C12-C15-C16 168°; C12-C15-C16-N17 -110°", "relative_energy_kcal_per_mol": 5.06}
{"conformer": "5", "shape": "C1-N2-C3-N4 166°; C1-N2-C8-C9 -78°; C10-C11-C12-C13 -57°; C11-C12-C15-C16 176°; C12-C15-C16-N17 -174°", "relative_energy_kcal_per_mol": 6.36}

## CN(c1nnsn1)[C@]1(C)C[C@H](C(C)(C)CC(N)=O)[C@@H]1N

{"conformer": "1", "shape": "C1-N2-C3-N4 -170°; C1-N2-C8-C9 82°; C10-C11-C12-C13 65°; C11-C12-C15-C16 57°; C12-C15-C16-N17 -128°", "relative_energy_kcal_per_mol": 0.00}
{"conformer": "2", "shape": "C1-N2-C3-N4 -169°; C1-N2-C8-C9 81°; C10-C11-C12-C13 76°; C11-C12-C15-C16 -166°; C12-C15-C16-N17 104°", "relative_energy_kcal_per_mol": 0.37}
{"conformer": "3", "shape": "C1-N2-C3-N4 -169°; C1-N2-C8-C9 80°; C10-C11-C12-C13 66°; C11-C12-C15-C16 167°; C12-C15-C16-N17 -114°", "relative_energy_kcal_per_mol": 1.78}
{"conformer": "4", "shape": "C1-N2-C3-N4 164°; C1-N2-C8-C9 -67°; C10-C11-C12-C13 76°; C11-C12-C15-C16 -60°; C12-C15-C16-N17 -109°", "relative_energy_kcal_per_mol": 1.79}

## CN(c1nnsn1)[C@]1(C)C[C@@H](C(C)(C)CC(N)=O)[C@@H]1N

{"conformer": "1", "shape": "C1-N2-C3-N4 -166°; C1-N2-C8-C9 89°; C10-C11-C12-C13 -64°; C11-C12-C15-C16 -84°; C12-C15-C16-N17 96°; hydrogen bond N17-H···N20 2.08 Å; hydrogen bond N20-H···N4 2.23 Å", "relative_energy_kcal_per_mol": 0.00}
{"conformer": "2", "shape": "C1-N2-C3-N4 -172°; C1-N2-C8-C9 100°; C10-C11-C12-C13 64°; C11-C12-C15-C16 -169°; C12-C15-C16-N17 115°", "relative_energy_kcal_per_mol": 1.74}
{"conformer": "3", "shape": "C1-N2-C3-N4 -167°; C1-N2-C8-C9 97°; C10-C11-C12-C13 -170°; C11-C12-C15-C16 -59°; C12-C15-C16-N17 -85°", "relative_energy_kcal_per_mol": 2.19}
{"conformer": "4", "shape": "C1-N2-C3-N4 12°; C1-N2-C8-C9 103°; C10-C11-C12-C13 40°; C11-C12-C15-C16 50°; C12-C15-C16-N17 90°", "relative_energy_kcal_per_mol": 2.23}
{"conformer": "5", "shape": "C1-N2-C3-N4 17°; C1-N2-C8-C9 97°; C10-C11-C12-C13 -65°; C11-C12-C15-C16 173°; C12-C15-C16-N17 -106°", "relative_energy_kcal_per_mol": 3.19}

## CS(=O)(=O)c1cccc2ccc(C(=O)Nc3ccncc3)cc12

{"conformer": "1", "shape": "C1-S2-C5-C6 -106°; C11-C12-C13-O14 24°; C12-C13-N15-C16 -178°; C13-N15-C16-C17 -178°", "relative_energy_kcal_per_mol": 0.00}
{"conformer": "2", "shape": "C1-S2-C5-C6 110°; C11-C12-C13-O14 -150°; C12-C13-N15-C16 -180°; C13-N15-C16-C17 -175°", "relative_energy_kcal_per_mol": 2.09}

## NS(=O)(=O)c1c(F)c(/C=N/O)nc2c1[C@](F)(C=O)C2

{"conformer": "1", "shape": "H20-N1-S2-O3 -3°; N1-S2-C5-C6 -54°; C6-C8-C9-N10 -2°; C9-N10-O11-H23 180°; C14-C15-C17-O18 -61°", "relative_energy_kcal_per_mol": 0.00}
{"conformer": "2", "shape": "H20-N1-S2-O3 50°; N1-S2-C5-C6 -75°; C6-C8-C9-N10 -180°; C9-N10-O11-H23 -180°; C14-C15-C17-O18 -18°", "relative_energy_kcal_per_mol": 0.65}
{"conformer": "3", "shape": "H20-N1-S2-O3 -2°; N1-S2-C5-C6 -54°; C6-C8-C9-N10 -178°; C9-N10-O11-H23 -180°; C14-C15-C17-O18 -63°", "relative_energy_kcal_per_mol": 0.90}
{"conformer": "4", "shape": "H20-N1-S2-O3 -127°; N1-S2-C5-C6 -170°; C6-C8-C9-N10 -1°; C9-N10-O11-H23 -180°; C14-C15-C17-O18 -52°", "relative_energy_kcal_per_mol": 1.95}